# Calculated heats of reaction (isolated molecules, 298.15 K, ±0.6 kcal/mol)

reaction: type | reaction enthalpy (kcal/mol) | Gibbs energy of reaction (kcal/mol)
Clc1cnccn1 + chlorine, ClCl ⇌ Clc1nccnc1Cl + hydrogen chloride, Cl: chlorination of the aromatic ring | -27.9 | -27.0
Clc1cnccn1 + nitric acid, O[N+](=O)[O-] ⇌ O=[N+]([O-])c1nccnc1Cl + water, O: nitration of the aromatic ring with nitric acid | -21.3 | -20.2
Fc1cnc(Br)cn1 + nitric acid, O[N+](=O)[O-] ⇌ O=[N+]([O-])c1nc(Br)cnc1F + water, O: nitration of the aromatic ring with nitric acid | -19.5 | -18.4
Fc1cnc(Br)cn1 + hydrogen chloride, Cl ⇌ Fc1cnc(Cl)cn1 + hydrogen bromide, Br: exchange of bromine for chlorine | 0.7 | 0.7